Conformers (calculated, isolated molecules, atoms numbered as in the SMILES, hydrogens last, from a machine-learned potential, ±0.4 kJ/mol)

**O=C/C(=N\O)c1cccc(OC(F)(F)F)c1**

conformer  shape                                                                                              relative energy (kJ/mol)
1          O1-C2-C3-N4 170°; C3-N4-O5-H18 178°; C2-C3-C6-C7 -33°; C9-C10-O11-C12 92°; C10-O11-C12-F13 -60°    0.00
2          O1-C2-C3-N4 169°; C3-N4-O5-H18 177°; C2-C3-C6-C7 148°; C9-C10-O11-C12 91°; C10-O11-C12-F13 61°     0.33
3          O1-C2-C3-N4 167°; C3-N4-O5-H18 178°; C2-C3-C6-C7 -31°; C9-C10-O11-C12 -175°; C10-O11-C12-F13 -64°  1.33
4          O1-C2-C3-N4 168°; C3-N4-O5-H18 177°; C2-C3-C6-C7 -32°; C9-C10-O11-C12 -2°; C10-O11-C12-F13 -59°    1.85

**O=C/C(=N\O)n1cnnc1Oc1nn[nH]c1/C=C(\O)c1nnon1**

conformer  shape                                                                                                                                relative energy (kJ/mol)
1          O1-C2-C3-N4 155°; C3-N4-O5-H26 176°; C2-C3-N6-C7 137°; N9-C10-O11-C12 104°; C10-O11-C12-N13 91°; hydrogen bond O19-H···N24 2.23 Å    0.00
2          O1-C2-C3-N4 -166°; C3-N4-O5-H26 -180°; C2-C3-N6-C7 -53°; N9-C10-O11-C12 111°; C10-O11-C12-N13 32°; hydrogen bond O19-H···N24 2.24 Å  0.60
3          O1-C2-C3-N4 178°; C3-N4-O5-H26 179°; C2-C3-N6-C7 48°; N9-C10-O11-C12 16°; C10-O11-C12-N13 122°; hydrogen bond O19-H···N24 2.23 Å     2.13
4          O1-C2-C3-N4 155°; C3-N4-O5-H26 177°; C2-C3-N6-C7 137°; N9-C10-O11-C12 104°; C10-O11-C12-N13 93°; hydrogen bond O19-H···N21 2.17 Å    4.71
5          O1-C2-C3-N4 154°; C3-N4-O5-H26 176°; C2-C3-N6-C7 137°; N9-C10-O11-C12 103°; C10-O11-C12-N13 91°; hydrogen bond O19-H···N21 2.16 Å    4.76